Enthalpies of isomers of C15H13F2N3O3, computed (gas phase, 298.15 K, machine-learned potential, ±4 kJ/mol)

isomer: relative enthalpy (kJ/mol)
- O/N=C/[C@@H]1c2ccc(OCc3cc(F)cc(O)n3)cc2N[C@@H]1F: 95.2
- CC(C)c1nncnc1C(=O)c1cc(C(F)F)ccc1C(=O)O: 0.0